# Reaction enthalpies from bond strengths, computed (gas phase, 298.15 K, bond dissociation enthalpies in kJ/mol, ±2 kJ/mol)

OCCn1ccnc1O + hydrogen ([H][H]) -> Oc1ncc[nH]1 + ethanol (CCO); broken N-C in OCCn1ccnc1O 312.3, H-H in hydrogen ([H][H]) 435.4; formed N-H in Oc1ncc[nH]1 366.2, C-H in ethanol (CCO) 426.3; ΔH 747.7 - 792.5 = -44.8 kJ/mol

OCCn1cnnn1 + chlorine (ClCl) -> hydrogen chloride (Cl) + OCCn1nnnc1Cl; broken H-C in OCCn1cnnn1 507.4, Cl-Cl in chlorine (ClCl) 242.0; formed H-Cl in hydrogen chloride (Cl) 431.1, C-Cl in OCCn1nnnc1Cl 422.4; ΔH 749.4 - 853.5 = -104.1 kJ/mol

OCNc1cnco1 + chlorine (ClCl) -> OCNc1ocnc1Cl + hydrogen chloride (Cl); broken C-H in OCNc1cnco1 499.5, Cl-Cl in chlorine (ClCl) 242.0; formed C-Cl in OCNc1ocnc1Cl 423.5, H-Cl in hydrogen chloride (Cl) 431.1; ΔH 741.5 - 854.6 = -113.1 kJ/mol

OCOc1nnc(F)s1 + hydrogen chloride (Cl) -> OC(Cl)Oc1nnc(F)s1 + hydrogen ([H][H]); broken C-H in OCOc1nnc(F)s1 412.2, Cl-H in hydrogen chloride (Cl) 431.1; formed C-Cl in OC(Cl)Oc1nnc(F)s1 346.1, H-H in hydrogen ([H][H]) 435.4; ΔH 843.3 - 781.5 = 61.8 kJ/mol